**Computed proton affinities (isolated molecules, 298.15 K, ±1.9 kJ/mol)**

NCC=CCS:

| ion formed | atom | proton affinity (kJ/mol) |
| --- | --- | --- |
| [NH3+]CC=CCS | N | 933 |
| NCC=CC[SH2+] | S | 812 |

NCC=CP(=O)(O)O:

| ion formed | atom | proton affinity (kJ/mol) |
| --- | --- | --- |
| [NH3+]CC=CP(=O)(O)O | N | 878 |

NCCC=CBr:

| ion formed | atom | proton affinity (kJ/mol) |
| --- | --- | --- |
| [NH3+]CCC=CBr | N | 928 |

NCCC=CC(=O)O:

| ion formed | atom | proton affinity (kJ/mol) |
| --- | --- | --- |
| [NH3+]CCC=CC(=O)O | N | 955 |

NCCC=CC(F)(F)F:

| ion formed | atom | proton affinity (kJ/mol) |
| --- | --- | --- |
| [NH3+]CCC=CC(F)(F)F | N | 908 |

NCCC=CC(F)F:

| ion formed | atom | proton affinity (kJ/mol) |
| --- | --- | --- |
| [NH3+]CCC=CC(F)F | N | 925 |